## Heats of reaction, calculated (gas phase, 298.15 K, machine-learned potential, ±4 kJ/mol)

| reaction | type | reaction enthalpy (kJ/mol) |
| --- | --- | --- |
| C=C(C=Cc1ccc(OC)cc1)C1CCC1 + C → C=CC1CCC1 + CC=Cc1ccc(OC)cc1 | exchange of groups with methane | 40 |
| C=C(C=Cc1ccc(OC)cc1)C1CCC1 + [H][H] → C=C(C=Cc1ccc(OC)cc1)CCCC | opening of the four-membered ring with hydrogen | -141 |
| C=C(C=Cc1ccc(OC)cc1)C1CCC1 + C → C=C(C)C1CCC1 + C=Cc1ccc(OC)cc1 | exchange of groups with methane | 36 |
| C=C(C=Cc1ccc(OC)cc1)C1CCC1 + O[N+](=O)[O-] → C=C(C=Cc1ccc(OC)cc1[N+](=O)[O-])C1CCC1 + O | nitration of the aromatic ring with nitric acid | -113 |
| C=C(C=Cc1ccc(OC)cc1)c1cccs1 + Cl → C=C(c1cccs1)C(Cl)Cc1ccc(OC)cc1 | addition of hydrogen chloride to the C=C bond | -40 |
| C=C(C=Cc1ccc(OC)cc1)c1cccs1 + O → C=C(CC(O)c1ccc(OC)cc1)c1cccs1 | addition of water to the C=C bond | -24 |
| C=C(C=Cc1ccc(OC)cc1)c1cccs1 + O → COc1ccc(C=CC(C)(O)c2cccs2)cc1 | addition of water to the C=C bond | -29 |
| C=C(C=Cc1ccc(OC)cc1)c1cccs1 + C → C=Cc1cccs1 + CC=Cc1ccc(OC)cc1 | exchange of groups with methane | 30 |